Cube of single atoms of Si, Si19, calculated:

Start (Å):
Si 0.07 -0.07 0.06
Si 1.88 0.04 0.03
Si 3.85 -0.16 -0.01
Si 4.08 1.63 0.06
Si 4.14 3.62 0.06
Si 2.56 4.21 -0.03
Si 0.66 4.05 -0.01
Si -0.07 2.75 -0.03
Si -0.08 0.09 3.11
Si 2.76 0.04 4.15
Si 4.04 0.57 4.19
Si 4.13 2.75 4.13
Si 3.69 4.16 4.15
Si 1.77 4.16 4.09
Si 0.04 3.89 4.08
Si 0.03 1.93 4.13
Si 4.06 -0.02 1.90
Si 4.16 4.07 2.02
Si 0.10 4.06 2.03

Relaxed: Si19
Energy released: 1543 kcal/mol, ±2%

---

Star of single atoms of H, H20:

Start (Å):
H (-0.42, 3.63, -0.04); H (-0.83, 2.23, 0.08); H (-1.47, 0.87, 0.03); H (-1.70, -0.49, 0.07); H (-2.31, -1.97, 0.03); H (-2.67, -3.22, 0.02); H (-1.42, -2.83, 0.11); H (-0.23, -2.07, 0.11); H (1.01, -1.13, 0.01); H (2.26, -0.40, 0.05); H (3.41, 0.62, 0.02); H (4.45, 1.40, 0.12); H (2.18, 1.45, -0.01); H (0.70, 1.63, 0.09); H (-2.19, 1.42, -0.06); H (-3.66, 1.46, 0.03); H (-3.33, 0.52, 0.03); H (1.41, -2.90, -0.04); H (2.53, -3.72, 0.12); H (2.27, -1.91, 0.04)

Relaxed: 10 H2 (hydrogen)
Energy released: 548 kcal/mol, ±2%

---

Table of single atoms of Br and K, K18Br4:

Start (Å):
K (-5.89, -4.08, 0.00); K (-3.13, -3.92, -0.02); K (-0.35, -3.97, -0.01); K (2.59, -4.08, -0.03); K (5.40, -3.89, 0.12); K (5.87, -1.60, -0.03); K (6.05, 1.16, 0.00); K (6.01, 3.93, 0.02); K (3.02, 3.89, -0.02); K (0.34, 3.91, 0.07); K (-2.48, 3.99, -0.04); K (-5.43, 3.93, -0.05); K (-5.89, 1.60, 0.01); K (-5.95, -1.09, -0.06); Br (-5.95, -3.91, -2.92); Br (-5.82, -3.92, -5.94); K (-5.95, 4.04, -3.09); K (-6.07, 3.93, -6.11); Br (6.00, -3.96, -2.99); Br (6.05, -3.86, -5.91); K (5.90, 3.92, -3.04); K (5.92, 4.02, -6.07)

Relaxed: K18Br4
Energy released: 28.8 eV, ±2%

Relaxed positions (Å):
K (-1.90, -3.87, -0.43); K (-1.24, -3.55, -4.75); K (0.42, -1.02, 2.19); K (2.61, -2.42, -2.14); K (4.35, -3.08, 1.81); K (6.25, -0.27, -1.64); K (4.02, 1.34, 2.41); K (6.89, 3.83, 0.16); K (-0.19, 3.48, 1.33); K (-1.22, 0.31, -1.80); K (-1.34, 4.28, -3.35); K (-4.21, 4.84, 0.23); K (-4.11, 0.38, 1.32); K (-5.29, -2.20, -2.80); Br (-3.51, -4.73, -2.95); Br (-5.95, -0.04, -4.92); K (-5.67, 2.26, -2.83); K (-3.12, 0.64, -6.01); Br (5.46, -3.20, -1.05); Br (3.83, 0.18, -3.63); K (2.88, 2.62, -1.79); K (1.29, 0.27, -5.47)

Heated to 2200 K, 1.5 ps at each temperature: K15Br4, K2 and K

---

Wheel of single atoms of S, S27:

Start (Å):
S 6.03 -0.01 0.03
S 5.41 2.03 0.04
S 4.45 3.70 -0.07
S 2.97 5.21 -0.01
S 0.99 5.78 0.10
S -0.95 5.69 0.01
S -2.88 5.07 0.09
S -4.50 3.78 -0.06
S -5.49 2.13 -0.01
S -5.99 -0.09 0.07
S -5.46 -2.06 -0.09
S -4.48 -3.72 0.06
S -2.92 -5.24 -0.01
S -0.91 -5.66 -0.05
S 1.05 -5.71 0.04
S 2.98 -5.20 0.00
S 4.46 -3.63 0.04
S 5.35 -1.92 0.06
S -3.99 -0.10 -0.05
S -2.00 0.00 -0.13
S 0.11 0.05 -0.00
S 2.03 0.03 -0.09
S 3.99 -0.01 -0.04
S -0.01 -3.98 0.03
S 0.02 -2.02 -0.06
S -0.05 1.93 0.05
S 0.01 3.99 -0.04

Relaxed: S9, S4, 4 S3 and S2
Energy released: 25.5 eV, ±2%

Relaxed positions (Å):
S (5.45, 0.28, 0.66); S (3.80, 3.25, 1.10); S (3.47, 3.81, -0.72); S (1.92, 5.25, -0.73); S (0.35, 4.27, 0.12); S (-1.87, 4.73, -2.21); S (-3.49, 4.83, -1.00); S (-4.60, 3.18, -1.72); S (-5.65, 2.54, -0.24); S (-6.05, -0.05, 2.02); S (-4.85, -0.92, 0.79); S (-2.08, -3.14, 2.23); S (-2.58, -3.93, 0.56); S (-1.51, -5.40, -0.05); S (2.22, -6.24, 0.31); S (2.97, -5.73, -1.38); S (4.20, -4.27, -1.39); S (5.93, -1.74, 0.67); S (-3.21, 0.30, 0.50); S (-2.06, -0.52, -0.80); S (1.29, 0.65, 1.31); S (1.48, 0.81, -0.59); S (4.07, -1.11, 0.02); S (1.14, -2.92, 0.81); S (0.80, -2.63, -1.03); S (-0.28, 1.45, 2.07); S (-0.64, 3.30, -1.39)

Heated to 2200 K, 1.5 ps at each temperature: S8, 5 S3 and 2 S2